## Effects of one substituent, computed (gas phase, 298.15 K, ±2 kJ/mol)

### Bond dissociation enthalpy

substituent,molecule,product,bond dissociation enthalpy (kJ/mol)
nitroamino,Cc1cccc(N[N+](=O)[O-])c1,[CH3] + O=[N+]([O-])Nc1c[c]ccc1,435.2
azidocarbonyl,Cc1cccc(C(=O)N=[N+]=[N-])c1,[CH3] + [N-]=[N+]=NC(=O)c1c[c]ccc1,434.6
phenyl,Cc1cccc(-c2ccccc2)c1,[CH3] + [c]1cccc(-c2ccccc2)c1,431.5
dimethoxyphosphoryl,COP(=O)(OC)c1cccc(C)c1,COP(=O)(OC)c1c[c]ccc1 + [CH3],433.2
cyano,Cc1cccc(C#N)c1,[CH3] + N#Cc1c[c]ccc1,436.0
4-methylphenyl,Cc1ccc(-c2cccc(C)c2)cc1,Cc1ccc(-c2c[c]ccc2)cc1 + [CH3],431.2
4-fluorophenyl,Cc1cccc(-c2ccc(F)cc2)c1,[CH3] + Fc1ccc(-c2c[c]ccc2)cc1,432.0
cyclobutyl,Cc1cccc(C2CCC2)c1,[CH3] + [c]1cccc(C2CCC2)c1,430.4
methoxy,COc1cccc(C)c1,COc1c[c]ccc1 + [CH3],430.6
methoxymethyl,COCc1cccc(C)c1,COCc1c[c]ccc1 + [CH3],431.2
4-pyridyl,Cc1cccc(-c2ccncc2)c1,[CH3] + [c]1cccc(-c2ccncc2)c1,432.7
methylthio,CSc1cccc(C)c1,CSc1c[c]ccc1 + [CH3],427.2

substituent,molecule,product,bond dissociation enthalpy (kJ/mol)
aminomethyl,NCc1ccc2ccc(Br)nc2c1,NCc1ccc2[c]cc(Br)nc2c1 + [H],471.5
mercapto,Sc1ccc2ccc(Br)nc2c1,Sc1ccc2[c]cc(Br)nc2c1 + [H],472.1
H,Brc1ccc2ccccc2n1,Brc1c[c]c2ccccc2n1 + [H],471.8
amino,Nc1ccc2ccc(Br)nc2c1,Nc1ccc2[c]cc(Br)nc2c1 + [H],470.8
chloro,Clc1ccc2ccc(Br)nc2c1,Clc1ccc2[c]cc(Br)nc2c1 + [H],472.5
bromo,Brc1ccc2ccc(Br)nc2c1,Brc1ccc2[c]cc(Br)nc2c1 + [H],472.6
acetamido,CC(=O)Nc1ccc2ccc(Br)nc2c1,CC(=O)Nc1ccc2[c]cc(Br)nc2c1 + [H],472.0
methyl,Cc1ccc2ccc(Br)nc2c1,Cc1ccc2[c]cc(Br)nc2c1 + [H],471.4
carbamoyl,NC(=O)c1ccc2ccc(Br)nc2c1,NC(=O)c1ccc2[c]cc(Br)nc2c1 + [H],472.9
cyano,N#Cc1ccc2ccc(Br)nc2c1,N#Cc1ccc2[c]cc(Br)nc2c1 + [H],473.6
methylthio,CSc1ccc2ccc(Br)nc2c1,CSc1ccc2[c]cc(Br)nc2c1 + [H],471.8
nitro,O=[N+]([O-])c1ccc2ccc(Br)nc2c1,O=[N+]([O-])c1ccc2[c]cc(Br)nc2c1 + [H],473.8

### Proton affinity

substituent,molecule,product,proton affinity (kJ/mol)
fluoro,CS(=O)(=O)COCOCF,CS(=O)(=O)C[OH+]COCF,780.7
cyclopropyl,CS(=O)(=O)COCOCC1CC1,CS(=O)(=O)C[OH+]COCC1CC1,811.7
isopropyl,CC(C)COCOCS(C)(=O)=O,CC(C)COC[OH+]CS(C)(=O)=O,799.9
propargyl,C#CCCOCOCS(C)(=O)=O,C#CCCOC[OH+]CS(C)(=O)=O,815.9
difluoromethyl,CS(=O)(=O)COCOCC(F)F,CS(=O)(=O)C[OH+]COCC(F)F,791.1
H,COCOCS(C)(=O)=O,COC[OH+]CS(C)(=O)=O,783.5
benzyl,CS(=O)(=O)COCOCCc1ccccc1,CS(=O)(=O)C[OH+]COCCc1ccccc1,822.5